## Computed geometry (gas phase, Å, at the energy minimum)

50
C16H26N4O3S
H -1.805 -0.750 -3.764
H 2.053 0.057 -3.109
C -2.670 0.557 1.149
N -2.220 4.415 -0.818
H -0.597 -4.416 2.104
C 3.342 0.904 1.248
C 2.039 -0.352 -2.097
H -0.212 -3.710 3.689
H -1.864 -3.601 3.045
H -0.663 1.155 0.736
H 3.929 1.769 0.939
O -1.618 3.728 -1.831
C -0.321 -1.023 -2.416
N -1.163 -0.269 -3.161
S 4.654 0.371 -2.033
C 1.809 1.071 1.359
H 0.821 -1.944 -0.298
H -2.890 1.370 1.845
H -3.432 3.809 0.745
H -0.831 0.226 2.216
C -3.185 0.913 -0.247
H -3.216 -0.312 1.515
H -0.965 -2.925 0.294
H 2.711 1.439 -1.163
C -2.863 3.524 -0.122
N -0.791 -0.882 0.404
H 0.323 0.798 -1.462
H 1.388 1.272 2.342
C 0.626 -0.252 -1.509
N -1.903 2.388 -1.746
H 3.741 -1.069 0.193
H -4.275 0.947 -0.243
H 1.446 1.824 0.659
C -1.163 -2.116 1.004
H -2.874 0.149 -0.958
H -2.233 -2.114 1.238
C -1.169 0.297 1.177
O -0.435 -2.351 2.208
H 5.317 1.021 -1.069
H 1.748 -1.057 1.656
H -1.303 0.708 -2.961
H 2.316 -1.407 -2.165
C 3.027 0.395 -1.214
C 1.678 -0.375 0.808
O -0.273 -2.239 -2.501
H 3.761 0.492 2.163
C -2.670 2.236 -0.702
C -0.800 -3.584 2.785
C 3.091 -0.194 0.191
C 0.584 -0.892 -0.122
SMILES: COCN(CCCc1cnon1)[C@@H]1[C@@H]2CC[C@@H]2[C@@H](S)C[C@H]1C(N)=O

36
C12H16N4O4
H 3.422 0.980 -0.049
N -1.078 -0.835 -2.290
C -1.797 0.276 1.901
H -0.022 1.104 2.756
O 0.942 -1.247 -1.489
H 2.027 -0.798 3.180
H 2.825 -0.692 -0.228
O 2.497 0.281 1.567
C 1.812 -0.843 2.114
H -2.453 1.097 2.146
C -4.063 -1.797 -0.030
C 0.555 0.013 -1.176
O -3.597 -0.761 0.836
H 2.142 3.760 -2.921
H 0.280 -2.744 0.915
H 0.481 3.203 -2.594
H 1.783 2.023 -2.841
C -0.465 0.266 2.232
H 2.243 -1.768 1.716
H -4.005 -2.766 0.460
H -0.124 -2.716 -2.534
N -1.593 -1.889 0.874
H -5.094 -1.540 -0.247
O 1.854 3.070 -1.045
H 1.285 2.438 0.760
H 0.013 2.311 -0.492
C 2.601 0.300 0.164
C -2.307 -0.829 1.193
C 1.541 3.004 -2.426
N -0.626 0.317 -1.622
C 1.076 2.196 -0.279
C -0.291 -1.871 1.209
H -3.472 -1.817 -0.943
C 0.333 -0.827 1.860
C -0.148 -1.704 -2.177
N 1.422 0.806 -0.503
SMILES: COCN(COCc1ccc(OC)nc1)c1nnco1

32
C7H13BN4O7
O -0.787 -1.732 -4.480
C 0.265 -1.751 -2.356
C 0.374 3.287 3.126
H -0.463 -0.828 -0.562
H 0.865 3.532 4.062
N 0.227 0.113 1.401
C 1.615 -0.345 1.455
H 0.750 3.944 2.337
H 2.176 0.352 0.824
H 0.529 2.043 0.779
C 1.357 -1.887 -0.508
N 2.058 -2.511 -1.435
H -2.378 -0.915 -5.112
H -0.703 3.435 3.231
C 1.735 -1.762 0.924
H -0.040 -0.578 3.164
H -4.382 0.987 -3.171
O -3.633 0.661 -2.670
C 0.063 1.518 1.620
O -3.067 -0.349 -4.738
N 1.361 -2.427 -2.610
O 2.121 -0.368 2.770
C -0.776 -1.390 -3.326
O -0.548 -0.615 2.339
B -2.824 -0.107 -3.436
N 0.219 -1.393 -1.044
H 2.764 -2.094 1.030
O -1.713 -0.616 -2.738
H -1.007 1.732 1.644
H 2.070 0.536 3.105
H 1.105 -2.405 1.539
O 0.666 1.932 2.838
SMILES: COCN(O)[C@@H](O)Cc1nnc(C(=O)OB(O)O)[nH]1

36
C13H18ClNO2S
H -1.224 0.094 1.695
S 0.853 2.471 -0.132
C 1.062 -0.692 -1.510
C 0.695 -0.888 -0.178
O 3.303 -1.246 0.976
C 0.465 -1.445 -2.514
C -0.247 -1.865 0.134
C -0.922 1.072 1.330
H -3.455 2.596 -1.505
H 1.799 0.055 -1.764
H -4.709 1.550 -0.816
H -1.328 0.608 -0.743
H -3.381 0.830 -1.755
H 3.355 -1.250 3.047
H -1.006 2.820 -1.580
C -0.852 -2.609 -0.873
C 3.053 -1.888 2.212
H 1.053 1.542 2.081
C 0.591 1.152 1.177
C -3.652 1.622 -1.050
H 1.998 -2.140 2.323
H 2.966 0.646 1.722
N 1.240 -0.108 0.894
H -0.499 -2.035 1.171
H -1.256 1.827 2.042
C -1.568 1.386 -0.006
C -0.501 -2.396 -2.202
H 3.075 0.446 -0.044
O -2.951 1.471 0.168
Cl -1.610 4.122 0.261
H -0.966 -2.977 -2.986
C -0.889 2.670 -0.511
C 2.691 0.001 0.878
H 3.649 -2.795 2.217
H -1.587 -3.359 -0.618
H 0.753 -1.285 -3.544
SMILES: COCN(c1ccccc1)[C@@H]1C[C@@H](OC)[C@@H](Cl)S1